# Calculated enthalpies of isomers (gas phase, 298.15 K)

## C7H14NO2P (±0.2 kcal/mol)

isomer: relative enthalpy (kcal/mol)
CP(C)[C@@H](O)/C=C/C(=O)CN: 0.0
CP(C)[C@@H](O)/C=C\C(=O)CN: 0.6

## C4H7N (±0.2 kcal/mol)

C=C(C)C=N: 0.0
CC[C@@H]1C=N1: 28.0

## C11H16N2S (±0.2 kcal/mol)

c1nc2c(s1)C[C@@H]1NCCCC[C@H]1C2: 0.0
c1nc2c(s1)C[C@@H]1NCCCC[C@@H]1C2: 1.8

## C17H24N4O2 (±0.3 kcal/mol)

CC(=O)N[C@@H]1CCCCC[C@@H]([C@@H](O)c2ccnc3[nH]ccc23)N1: 0.0
CC(=O)N[C@@H]1CCCCC[C@@H]([C@H](O)c2ccnc3[nH]ccc23)N1: 0.1
CC(=O)N[C@@H]1CCCCC[C@H]([C@@H](O)c2ccnc3[nH]ccc23)N1: 1.1
CC(=O)N[C@@H]1CCCCC[C@H]([C@H](O)c2ccnc3[nH]ccc23)N1: 4.0

## C11H16N8O4 (±0.3 kcal/mol)

CC(=O)n1nnc(/C=N/[C@@]2(/C=N/O)CCCCN[C@H]2[N+](=O)[O-])n1: 0.0
CC(=O)n1nnc(/C=N/[C@@]2(/C=N/O)CCCCN[C@@H]2[N+](=O)[O-])n1: 0.3
CC(=O)n1nnc(/C=N/[C@@]2(/C=N\O)CCCCN[C@H]2[N+](=O)[O-])n1: 1.3
CC(=O)n1nnc(/C=N\[C@@]2(/C=N/O)CCCCN[C@H]2[N+](=O)[O-])n1: 2.8

## C19H35N3SSi (±0.3 kcal/mol)

CN(CCC[Si](C)(C)c1nncs1)[C@@H]1CCC[C@@H]2CCCC[C@H]2C1: 0.0
CN(CCC[Si](C)(C)c1nncs1)[C@@H]1CCC[C@H]2CCCC[C@@H]2C1: 0.0
CN(CCC[Si](C)(C)c1nncs1)[C@@H]1CCC[C@@H]2CCCC[C@@H]2C1: 2.1
CN(CCC[Si](C)(C)c1nncs1)[C@@H]1CCC[C@H]2CCCC[C@H]2C1: 2.7

## C11H10O4 (±0.2 kcal/mol)

O=C(O)[C@@H]1C[C@H](c2ccccc2)OC1=O: 0.0
O=C(O)[C@@H]1C[C@@H](c2ccccc2)OC1=O: 0.0

## C11H10BrN (±0.6 kcal/mol)

CCc1ccc2ccc(Br)cc2n1: 0.0
NCc1cccc2ccc(Br)cc12: 3.6
Brc1ccc(Cc2ccccc2)[nH]1: 13.4
Brc1ccc2c(C3CC3)c[nH]c2c1: 24.0
Brc1c[nH]c2cc(C3CC3)ccc12: 25.6